Conformers of CC(C)(C)c1nc(O)cs1 (calculated, isolated molecules, atoms numbered as in the SMILES, hydrogens last, from a machine-learned potential, ±0.1 kcal/mol)

{"conformer": "1", "shape": "C1-C2-C5-N6 0°; N6-C7-O8-H20 0°", "energy_above_the_lowest_kcal_per_mol": 0.00}
{"conformer": "2", "shape": "C1-C2-C5-N6 0°; N6-C7-O8-H20 180°", "energy_above_the_lowest_kcal_per_mol": 3.03}